Calculated bond dissociation enthalpies (isolated molecules, 298.15 K, some bonds left out, machine-learned potential, ±0.5 kcal/mol)

**C=Cc1cccc(C=CCO)c1**

| bond | radicals formed | bond dissociation enthalpy (kcal/mol) |
| --- | --- | --- |
| C-O | [CH2]C=Cc1cccc(C=C)c1 + hydroxyl radical, [OH] | 74.8 |
| C-H | C=Cc1cccc(C=C[CH]O)c1 + hydrogen atom, [H] | 76.3 |
| C-C | [CH]=Cc1cccc(C=C)c1 + [CH2]O | 97.8 |
| C-H | C=[C]c1cccc(C=CCO)c1 + hydrogen atom, [H] | 103.1 |
| C-H | C=Cc1cccc([C]=CCO)c1 + hydrogen atom, [H] | 104.3 |
| O-H | C=Cc1cccc(C=CC[O])c1 + hydrogen atom, [H] | 105.8 |
| C-H | C=Cc1cccc(C=[C]CO)c1 + hydrogen atom, [H] | 109.4 |
| C-H | [CH]=Cc1cccc(C=CCO)c1 + hydrogen atom, [H] | 110.9 |
| C-H | C=Cc1[c]c(C=CCO)ccc1 + hydrogen atom, [H] | 112.5 |
| C-H | C=Cc1[c]ccc(C=CCO)c1 + hydrogen atom, [H] | 112.5 |
| C-H | C=Cc1cc[c]c(C=CCO)c1 + hydrogen atom, [H] | 112.5 |
| C-H | C=Cc1c[c]cc(C=CCO)c1 + hydrogen atom, [H] | 112.7 |
| C-C | vinyl radical, [CH]=C + OCC=Cc1c[c]ccc1 | 115.8 |
| C-C | C=Cc1c[c]ccc1 + [CH]=CCO | 116.7 |

**C#CCCC(=O)C(=O)O**

| bond | radicals formed | bond dissociation enthalpy (kcal/mol) |
| --- | --- | --- |
| C-C | C#C[CH2] + [CH2]C(=O)C(=O)O | 71.1 |
| C-C | C#CCC[C]=O + O=[C]O | 80.9 |
| C-C | C#CC[CH2] + O=[C]C(=O)O | 88.4 |
| C-H | C#C[CH]CC(=O)C(=O)O + hydrogen atom, [H] | 89.8 |
| C-H | C#CC[CH]C(=O)C(=O)O + hydrogen atom, [H] | 91.1 |
| C-O | C#CCCC(=O)[C]=O + hydroxyl radical, [OH] | 107.8 |
| C-C | [C]#C + [CH2]CC(=O)C(=O)O | 124.4 |
| C-H | [C]#CCCC(=O)C(=O)O + hydrogen atom, [H] | 133.6 |

**CCC(C=O)C=CC(=O)O**

| bond | radicals formed | bond dissociation enthalpy (kcal/mol) |
| --- | --- | --- |
| C-C | CC[CH]C=CC(=O)O + formyl radical, [CH]=O | 65.1 |
| C-C | ethyl radical, [CH2]C + O=C[CH]C=CC(=O)O | 69.0 |
| C-H | CC[C](C=O)C=CC(=O)O + hydrogen atom, [H] | 75.8 |
| C-H | CCC([C]=O)C=CC(=O)O + hydrogen atom, [H] | 89.8 |
| C-C | methyl radical, [CH3] + [CH2]C(C=O)C=CC(=O)O | 90.4 |
| C-C | CC[CH]C=O + [CH]=CC(=O)O | 91.8 |
| C-H | C[CH]C(C=O)C=CC(=O)O + hydrogen atom, [H] | 99.0 |
| C-H | [CH2]CC(C=O)C=CC(=O)O + hydrogen atom, [H] | 101.5 |
| C-C | [CH]=CC(C=O)CC + O=[C]O | 104.9 |
| C-O | CCC(C=O)C=C[C]=O + hydroxyl radical, [OH] | 109.0 |
| C-H | CCC([C]=CC(=O)O)C=O + hydrogen atom, [H] | 109.8 |
| O-H | CCC(C=O)C=CC([O])=O + hydrogen atom, [H] | 110.1 |
| C-H | CCC(C=O)C=[C]C(=O)O + hydrogen atom, [H] | 112.2 |

**C=CCC(=O)C(=O)C(C)(C)C**

| bond | radicals formed | bond dissociation enthalpy (kcal/mol) |
| --- | --- | --- |
| C-C | allyl radical, [CH2]C=C + CC(C)(C)C(=O)[C]=O | 66.4 |
| C-C | C=CC[C]=O + CC(C)(C)[C]=O | 71.2 |
| C-C | C=CCC(=O)C(=O)[C](C)C + methyl radical, [CH3] | 76.0 |
| C-C | C=CCC(=O)[C]=O + tert-butyl radical, C[C](C)C | 79.2 |
| C-H | C=C[CH]C(=O)C(=O)C(C)(C)C + hydrogen atom, [H] | 79.5 |
| C-C | vinyl radical, [CH]=C + [CH2]C(=O)C(=O)C(C)(C)C | 93.1 |
| C-H | [CH2]C(C)(C)C(=O)C(=O)CC=C + hydrogen atom, [H] | 101.0 |
| C-H | C=[C]CC(=O)C(=O)C(C)(C)C + hydrogen atom, [H] | 108.4 |
| C-H | [CH]=CCC(=O)C(=O)C(C)(C)C + hydrogen atom, [H] | 111.3 |